Calculated dissociation curves (isolated molecules, molecules kept rigid in the shapes that they have in contact, zero with the same shapes far apart, from a machine-learned potential, ±0.004 eV)

**COCCl and FC(F)F (fluoroform), O···C**

{"distance_angstrom": 2.59, "energy_ev": -0.043}
{"distance_angstrom": 2.79, "energy_ev": -0.134}
{"distance_angstrom": 2.99, "energy_ev": -0.153}
{"distance_angstrom": 3.19, "energy_ev": -0.143}
{"distance_angstrom": 3.39, "energy_ev": -0.123}
{"distance_angstrom": 3.69, "energy_ev": -0.092}
{"distance_angstrom": 3.99, "energy_ev": -0.068}
{"distance_angstrom": 4.49, "energy_ev": -0.041}
{"distance_angstrom": 4.99, "energy_ev": -0.025}
{"distance_angstrom": 5.99, "energy_ev": -0.011}
{"distance_angstrom": 6.99, "energy_ev": -0.006}
{"distance_angstrom": 8.99, "energy_ev": -0.002}

**CC(=O)C=S and F (hydrogen fluoride), O···H**

{"distance_angstrom": 1.31, "energy_ev": -0.048}
{"distance_angstrom": 1.51, "energy_ev": -0.341}
{"distance_angstrom": 1.71, "energy_ev": -0.399}
{"distance_angstrom": 1.91, "energy_ev": -0.369}
{"distance_angstrom": 2.11, "energy_ev": -0.313}
{"distance_angstrom": 2.41, "energy_ev": -0.228}
{"distance_angstrom": 2.71, "energy_ev": -0.161}
{"distance_angstrom": 3.21, "energy_ev": -0.091}
{"distance_angstrom": 3.71, "energy_ev": -0.053}
{"distance_angstrom": 4.71, "energy_ev": -0.022}
{"distance_angstrom": 5.71, "energy_ev": -0.010}
{"distance_angstrom": 7.71, "energy_ev": -0.004}

**CSCCCO and F (hydrogen fluoride), O···H**

{"distance_angstrom": 1.25, "energy_ev": -0.058}
{"distance_angstrom": 1.45, "energy_ev": -0.426}
{"distance_angstrom": 1.65, "energy_ev": -0.499}
{"distance_angstrom": 1.85, "energy_ev": -0.464}
{"distance_angstrom": 2.05, "energy_ev": -0.395}
{"distance_angstrom": 2.35, "energy_ev": -0.292}
{"distance_angstrom": 2.65, "energy_ev": -0.212}
{"distance_angstrom": 3.15, "energy_ev": -0.128}
{"distance_angstrom": 3.65, "energy_ev": -0.082}
{"distance_angstrom": 4.65, "energy_ev": -0.039}
{"distance_angstrom": 5.65, "energy_ev": -0.021}
{"distance_angstrom": 7.65, "energy_ev": -0.009}

**CCCC(=O)O and CBr (bromomethane), H···Br**

{"distance_angstrom": 2.09, "energy_ev": -0.084}
{"distance_angstrom": 2.29, "energy_ev": -0.215}
{"distance_angstrom": 2.49, "energy_ev": -0.244}
{"distance_angstrom": 2.69, "energy_ev": -0.229}
{"distance_angstrom": 2.89, "energy_ev": -0.199}
{"distance_angstrom": 3.19, "energy_ev": -0.151}
{"distance_angstrom": 3.49, "energy_ev": -0.112}
{"distance_angstrom": 3.99, "energy_ev": -0.068}
{"distance_angstrom": 4.49, "energy_ev": -0.043}
{"distance_angstrom": 5.49, "energy_ev": -0.019}
{"distance_angstrom": 6.49, "energy_ev": -0.010}
{"distance_angstrom": 8.49, "energy_ev": -0.004}

**CN (methylamine) and c1cc[nH]c1 (pyrrole), N···H**

{"distance_angstrom": 1.59, "energy_ev": -0.138}
{"distance_angstrom": 1.79, "energy_ev": -0.300}
{"distance_angstrom": 1.99, "energy_ev": -0.336}
{"distance_angstrom": 2.19, "energy_ev": -0.317}
{"distance_angstrom": 2.39, "energy_ev": -0.277}
{"distance_angstrom": 2.69, "energy_ev": -0.214}
{"distance_angstrom": 2.99, "energy_ev": -0.160}
{"distance_angstrom": 3.49, "energy_ev": -0.099}
{"distance_angstrom": 3.99, "energy_ev": -0.063}
{"distance_angstrom": 4.99, "energy_ev": -0.030}
{"distance_angstrom": 5.99, "energy_ev": -0.015}
{"distance_angstrom": 7.99, "energy_ev": -0.006}

**C=C(O)CSC and c1cc[nH]c1 (pyrrole), O···H**

{"distance_angstrom": 1.70, "energy_ev": -0.146}
{"distance_angstrom": 1.90, "energy_ev": -0.291}
{"distance_angstrom": 2.10, "energy_ev": -0.323}
{"distance_angstrom": 2.30, "energy_ev": -0.306}
{"distance_angstrom": 2.50, "energy_ev": -0.271}
{"distance_angstrom": 2.80, "energy_ev": -0.212}
{"distance_angstrom": 3.10, "energy_ev": -0.161}
{"distance_angstrom": 3.60, "energy_ev": -0.100}
{"distance_angstrom": 4.10, "energy_ev": -0.063}
{"distance_angstrom": 5.10, "energy_ev": -0.028}
{"distance_angstrom": 6.10, "energy_ev": -0.014}
{"distance_angstrom": 8.10, "energy_ev": -0.005}